Bonds broken and formed, calculated (gas phase, 298.15 K, bond dissociation enthalpies in kJ/mol, from a machine-learned potential, ±2 kJ/mol)

O=C=Cc1ccc(C(F)(F)F)cc1 + water (O) -> Oc1ccc(C(F)(F)F)cc1 + ketene (C=C=O): ΔH 38 kJ/mol
  broken: C-C in O=C=Cc1ccc(C(F)(F)F)cc1 455, O-H in water (O) 496
  formed: C-O in Oc1ccc(C(F)(F)F)cc1 470, C-H in ketene (C=C=O) 443

NCC=CB(O)O + hydrogen sulfide (S) -> NCS + C=CB(O)O: ΔH 34 kJ/mol
  broken: C-C in NCC=CB(O)O 395, S-H in hydrogen sulfide (S) 380
  formed: C-S in NCS 289, C-H in C=CB(O)O 452